Conformers (calculated, gas phase, atoms numbered as in the SMILES, hydrogens last, from a machine-learned potential, ±0.004 eV):

**C[Si](C)(C)[C@@]1(OC(=O)c2cnnnc2)C[C@@H](S(N)(=O)=O)CO1**

{"conformer": "1", "shape": "C1-Si2-C5-O6 179°; Si2-C5-O6-C7 178°; C5-O6-C7-O8 -2°; O6-C7-C9-C10 180°; C15-C16-S17-N18 179°", "delta_e_ev": 0.000}
{"conformer": "2", "shape": "C1-Si2-C5-O6 -103°; Si2-C5-O6-C7 59°; C5-O6-C7-O8 2°; O6-C7-C9-C10 4°; C15-C16-S17-N18 -64°", "delta_e_ev": 0.003}
{"conformer": "3", "shape": "C1-Si2-C5-O6 -104°; Si2-C5-O6-C7 59°; C5-O6-C7-O8 1°; O6-C7-C9-C10 -176°; C15-C16-S17-N18 -64°", "delta_e_ev": 0.003}
{"conformer": "4", "shape": "C1-Si2-C5-O6 20°; Si2-C5-O6-C7 58°; C5-O6-C7-O8 2°; O6-C7-C9-C10 -178°; C15-C16-S17-N18 177°", "delta_e_ev": 0.004}
{"conformer": "5", "shape": "C1-Si2-C5-O6 174°; Si2-C5-O6-C7 180°; C5-O6-C7-O8 -3°; O6-C7-C9-C10 -180°; C15-C16-S17-N18 -64°", "delta_e_ev": 0.011}

**COc1cccc(S[C@@]2(/C=N/O)CCNCN2)c1**

{"conformer": "1", "shape": "C1-O2-C3-C4 -1°; C6-C7-S8-C9 103°; C7-S8-C9-C10 -176°; S8-C9-C10-N11 118°; C10-N11-O12-H26 -180°; S8 on C9 equatorial; C10 on C9 axial", "delta_e_ev": 0.000}
{"conformer": "2", "shape": "C1-O2-C3-C4 -178°; C6-C7-S8-C9 88°; C7-S8-C9-C10 68°; S8-C9-C10-N11 -117°; C10-N11-O12-H26 179°", "delta_e_ev": 0.053}
{"conformer": "3", "shape": "C1-O2-C3-C4 -178°; C6-C7-S8-C9 94°; C7-S8-C9-C10 57°; S8-C9-C10-N11 97°; C10-N11-O12-H26 -178°", "delta_e_ev": 0.088}
{"conformer": "4", "shape": "C1-O2-C3-C4 179°; C6-C7-S8-C9 93°; C7-S8-C9-C10 -56°; S8-C9-C10-N11 -119°; C10-N11-O12-H26 -179°", "delta_e_ev": 0.108}
{"conformer": "5", "shape": "C1-O2-C3-C4 1°; C6-C7-S8-C9 -88°; C7-S8-C9-C10 -56°; S8-C9-C10-N11 -119°; C10-N11-O12-H26 -179°", "delta_e_ev": 0.125}

**COc1cccc(S[C@@]2(/C=N\O)CCNCN2)c1**

{"conformer": "1", "shape": "C1-O2-C3-C4 0°; C6-C7-S8-C9 -109°; C7-S8-C9-C10 39°; S8-C9-C10-N11 71°; C10-N11-O12-H26 -179°; S8 on C9 equatorial; C10 on C9 axial", "delta_e_ev": 0.000}
{"conformer": "2", "shape": "C1-O2-C3-C4 0°; C6-C7-S8-C9 86°; C7-S8-C9-C10 46°; S8-C9-C10-N11 73°; C10-N11-O12-H26 -178°; S8 on C9 equatorial; C10 on C9 axial", "delta_e_ev": 0.001}
{"conformer": "3", "shape": "C1-O2-C3-C4 179°; C6-C7-S8-C9 53°; C7-S8-C9-C10 47°; S8-C9-C10-N11 -176°; C10-N11-O12-H26 179°; S8 on C9 axial; C10 on C9 equatorial; hydrogen bond N17-H···O12 2.07 Å", "delta_e_ev": 0.016}
{"conformer": "4", "shape": "C1-O2-C3-C4 0°; C6-C7-S8-C9 93°; C7-S8-C9-C10 169°; S8-C9-C10-N11 85°; C10-N11-O12-H26 -178°; S8 on C9 equatorial; C10 on C9 axial", "delta_e_ev": 0.047}
{"conformer": "5", "shape": "C1-O2-C3-C4 -1°; C6-C7-S8-C9 80°; C7-S8-C9-C10 48°; S8-C9-C10-N11 72°; C10-N11-O12-H26 -179°; S8 on C9 axial; C10 on C9 equatorial", "delta_e_ev": 0.048}

**CC(=O)COC(=O)NC[N+](=O)[O-]**

{"conformer": "1", "shape": "C1-C2-C4-O5 8°; C2-C4-O5-C6 78°; C4-O5-C6-O7 -1°; O5-C6-N8-C9 166°; C6-N8-C9-N10 -75°", "delta_e_ev": 0.000}
{"conformer": "2", "shape": "C1-C2-C4-O5 -172°; C2-C4-O5-C6 72°; C4-O5-C6-O7 7°; O5-C6-N8-C9 -167°; C6-N8-C9-N10 78°", "delta_e_ev": 0.003}
{"conformer": "3", "shape": "C1-C2-C4-O5 -172°; C2-C4-O5-C6 72°; C4-O5-C6-O7 8°; O5-C6-N8-C9 171°; C6-N8-C9-N10 -82°", "delta_e_ev": 0.045}

**O=C(O)CC[C@@H](O)C(=O)O**

{"conformer": "1", "shape": "O1-C2-O3-H11 0°; O1-C2-C4-C5 5°; C2-C4-C5-C6 69°; C4-C5-C6-O7 54°; C5-C6-O7-H17 121°; hydrogen bond O7-H···O9 2.05 Å", "delta_e_ev": 0.000}
{"conformer": "2", "shape": "O1-C2-O3-H11 0°; O1-C2-C4-C5 -1°; C2-C4-C5-C6 69°; C4-C5-C6-O7 107°; C5-C6-O7-H17 122°; hydrogen bond O7-H···O9 2.00 Å; hydrogen bond O10-H···O1 1.82 Å", "delta_e_ev": 0.015}
{"conformer": "3", "shape": "O1-C2-O3-H11 0°; O1-C2-C4-C5 2°; C2-C4-C5-C6 -178°; C4-C5-C6-O7 57°; C5-C6-O7-H17 119°; hydrogen bond O7-H···O9 2.06 Å", "delta_e_ev": 0.027}
{"conformer": "4", "shape": "O1-C2-O3-H11 -4°; O1-C2-C4-C5 74°; C2-C4-C5-C6 -48°; C4-C5-C6-O7 -44°; C5-C6-O7-H17 65°; hydrogen bond O7-H···O1 1.96 Å; hydrogen bond O10-H···O7 2.04 Å", "delta_e_ev": 0.081}

**O=C(O)c1csc(CO)n1**

{"conformer": "1", "shape": "O1-C2-O3-H11 180°; O1-C2-C4-C5 1°; S6-C7-C8-O9 15°; C7-C8-O9-H15 -166°; hydrogen bond O3-H···N10 2.08 Å", "delta_e_ev": 0.000}
{"conformer": "2", "shape": "O1-C2-O3-H11 180°; O1-C2-C4-C5 0°; S6-C7-C8-O9 155°; C7-C8-O9-H15 35°; hydrogen bond O3-H···N10 2.11 Å; hydrogen bond O9-H···N10 2.30 Å", "delta_e_ev": 0.019}
{"conformer": "3", "shape": "O1-C2-O3-H11 0°; O1-C2-C4-C5 -1°; S6-C7-C8-O9 -174°; C7-C8-O9-H15 -8°; hydrogen bond O9-H···N10 2.08 Å", "delta_e_ev": 0.028}
{"conformer": "4", "shape": "O1-C2-O3-H11 0°; O1-C2-C4-C5 -179°; S6-C7-C8-O9 175°; C7-C8-O9-H15 8°; hydrogen bond O9-H···N10 2.09 Å", "delta_e_ev": 0.046}
{"conformer": "5", "shape": "O1-C2-O3-H11 -180°; O1-C2-C4-C5 0°; S6-C7-C8-O9 87°; C7-C8-O9-H15 -66°; hydrogen bond O3-H···N10 2.09 Å", "delta_e_ev": 0.071}